Heats of reaction, computed (isolated molecules, 298.15 K, machine-learned potential, ±3 kJ/mol)

reaction	type	heat of reaction (kJ/mol)	ΔG (kJ/mol)
CC(=O)ON1CCN(Cl)CC1 + ClCl = CC(=O)ON1CCN(Cl)C(Cl)C1 + Cl	chlorination of a saturated carbon	-112	-108
CC(=O)ON1CCN(Cl)CC1 + ClCl = CC(=O)ON1CCN(Cl)CC1Cl + Cl	chlorination of a saturated carbon	-124	-121
CC(=O)ON1CCN(Cl)CC1 + C = CC + O=CON1CCN(Cl)CC1	exchange of groups with methane	37	36
O=c1cc(CO)oc2ccccc12 + C = CO + Cc1cc(=O)c2ccccc2o1	exchange of groups with methane	12	3
O=c1cc(CO)oc2ccccc12 + ClCl = O=c1cc(CO)oc2cccc(Cl)c12 + Cl	chlorination of the aromatic ring	-97	-95
O=c1cc(CO)oc2ccccc12 + O[N+](=O)[O-] = O=c1c([N+](=O)[O-])c(CO)oc2ccccc12 + O	nitration of the aromatic ring with nitric acid	-95	-86
O=c1cc(CO)oc2ccccc12 + O[N+](=O)[O-] = O=c1cc(CO)oc2cc([N+](=O)[O-])ccc12 + O	nitration of the aromatic ring with nitric acid	-119	-113
C#CN1CCC(S)CC1=O + [H][H] = C=CN1CCC(S)CC1=O	hydrogenation of the C#C bond to C=C	-214	-174
C#CN1CCC(S)CC1=O + ClCl = C#CN1C(=O)CC(S)CC1Cl + Cl	chlorination of a saturated carbon	-128	-125
C#CN1CCC(S)CC1=O + ClCl = C#CN1CC(Cl)C(S)CC1=O + Cl	chlorination of a saturated carbon	-122	-118
O=C(CC(F)(F)F)NC[N+](=O)[O-] + ClCl = O=C(NC[N+](=O)[O-])C(Cl)C(F)(F)F + Cl	chlorination of a saturated carbon	-90	-87
O=C(CC(F)(F)F)NC[N+](=O)[O-] + O = NC[N+](=O)[O-] + O=C(O)CC(F)(F)F	hydrolysis of the C(=O)-N bond	20	12
O=C(CC(F)(F)F)NC[N+](=O)[O-] + C = CC(=O)NC[N+](=O)[O-] + CC(F)(F)F	exchange of groups with methane	-11	-22
O=C(CC(F)(F)F)NC[N+](=O)[O-] + ClCl = O=C(CC(F)(F)F)NC(Cl)[N+](=O)[O-] + Cl	chlorination of a saturated carbon	-96	-93
COCOCOCCl + O = COCOCOCO + Cl	exchange of chlorine for hydroxyl	11	16
COCOCOCCl + ClCl = COCOCOC(Cl)Cl + Cl	chlorination of a saturated carbon	-106	-102
COCOCOCCl + ClCl = ClCOCOCOCCl + Cl	chlorination of a saturated carbon	-131	-126
COC(=O)C(N)C(=O)NCS + O = CO + NC(C(=O)O)C(=O)NCS	hydrolysis of the C(=O)-O bond	6	4
COC(=O)C(N)C(=O)NCS + O = COC(=O)C(N)C(=O)O + NCS	hydrolysis of the C(=O)-N bond	34	27
COC(=O)C(N)C(=O)NCS + ClCl = COC(=O)C(N)(Cl)C(=O)NCS + Cl	chlorination of a saturated carbon	-114	-110
COC(=O)C(N)C(=O)NCS + ClCl = COC(=O)C(N)C(=O)NC(S)Cl + Cl	chlorination of a saturated carbon	-109	-108
NNC1CCCCCC1 + ClCl = NNC1CCCCC(Cl)C1 + Cl	chlorination of a saturated carbon	-131	-128
NNC1CCCCCC1 + ClCl = NNC1(Cl)CCCCCC1 + Cl	chlorination of a saturated carbon	-161	-156
CCc1cc(S(C)(=O)=O)n[nH]1 + ClCl = CCc1cc(S(=O)(=O)CCl)n[nH]1 + Cl	chlorination of a saturated carbon	-97	-95
CCc1cc(S(C)(=O)=O)n[nH]1 + ClCl = CCc1[nH]nc(S(C)(=O)=O)c1Cl + Cl	chlorination of the aromatic ring	-101	-99
CCc1cc(S(C)(=O)=O)n[nH]1 + O[N+](=O)[O-] = CCc1[nH]nc(S(C)(=O)=O)c1[N+](=O)[O-] + O	nitration of the aromatic ring with nitric acid	-98	-89
CCc1cc(S(C)(=O)=O)n[nH]1 + ClCl = CS(=O)(=O)c1cc(CCCl)[nH]n1 + Cl	chlorination of a saturated carbon	-121	-116